## Reaction energies (computed, isolated molecules, 298.15 K, machine-learned potential, ±0.7 kcal/mol)

reaction                                                                                           type                                             reaction enthalpy (kcal/mol)
COCNC(=O)Cc1ccc(C)cc1 + chlorine, ClCl → COCNC(=O)Cc1ccc(C)cc1Cl + hydrogen chloride, Cl           chlorination of the aromatic ring                -30.1
COCNC(=O)Cc1ccc(C)cc1 + water, O → COCN + Cc1ccc(CC(=O)O)cc1                                       hydrolysis of the C(=O)-N bond                   6.2
COCNC(=O)Cc1ccc(C)cc1 + nitric acid, O[N+](=O)[O-] → COCNC(=O)Cc1ccc(C)cc1[N+](=O)[O-] + water, O  nitration of the aromatic ring with nitric acid  -27.7
COCNC(=O)Cc1ccc(C)cc1 + chlorine, ClCl → COCNC(=O)Cc1ccc(CCl)cc1 + hydrogen chloride, Cl           chlorination of a saturated carbon               -26.9
CC(C)(C)C1CC(Cl)C(=O)O1 + chlorine, ClCl → CC(C)(C)C1(Cl)CC(Cl)C(=O)O1 + hydrogen chloride, Cl     chlorination of a saturated carbon               -30.6
CC(C)(C)C1CC(Cl)C(=O)O1 + chlorine, ClCl → CC(C)(CCl)C1CC(Cl)C(=O)O1 + hydrogen chloride, Cl       chlorination of a saturated carbon               -27.8
CC(C)(C)C1CC(Cl)C(=O)O1 + methane, C → isobutane, CC(C)C + CC1CC(Cl)C(=O)O1                        exchange of groups with methane                  4.7
CC(C)(C)C1CC(Cl)C(=O)O1 + water, O → CC(C)(C)C1CC(O)C(=O)O1 + hydrogen chloride, Cl                exchange of chlorine for hydroxyl                1.5
CCC1CCN(N(C)C)CC1 + chlorine, ClCl → CCC1CCN(N(C)C)C(Cl)C1 + hydrogen chloride, Cl                 chlorination of a saturated carbon               -36.4
CCC1CCN(N(C)C)CC1 + chlorine, ClCl → CN(C)N1CCC(CCCl)CC1 + hydrogen chloride, Cl                   chlorination of a saturated carbon               -29.3
CCn1nnnc1F + chlorine, ClCl → Fc1nnnn1CCCl + hydrogen chloride, Cl                                 chlorination of a saturated carbon               -26.5
CCn1nnnc1F + methane, C → ethane, CC + Cn1nnnc1F                                                   exchange of groups with methane                  5.1
CCn1nnnc1F + chlorine, ClCl → CC(Cl)n1nnnc1F + hydrogen chloride, Cl                               chlorination of a saturated carbon               -26.5
Cc1cccc(C(=O)NCF)c1 + methane, C → Cc1cccc(C)c1 + O=CNCF                                           exchange of groups with methane                  9.1
Cc1cccc(C(=O)NCF)c1 + chlorine, ClCl → Cc1cccc(C(=O)NCF)c1Cl + hydrogen chloride, Cl               chlorination of the aromatic ring                -26.9
Cc1cccc(C(=O)NCF)c1 + nitric acid, O[N+](=O)[O-] → Cc1ccc([N+](=O)[O-])c(C(=O)NCF)c1 + water, O    nitration of the aromatic ring with nitric acid  -25.0
Cc1cccc(C(=O)NCF)c1 + chlorine, ClCl → O=C(NCF)c1cccc(CCl)c1 + hydrogen chloride, Cl               chlorination of a saturated carbon               -24.7
CN(C)COCC(F)(F)F + chlorine, ClCl → CN(CCl)COCC(F)(F)F + hydrogen chloride, Cl                     chlorination of a saturated carbon               -33.4
CN(C)COCC(F)(F)F + methane, C → CCOCN(C)C + fluoroform, FC(F)F                                     exchange of groups with methane                  5.8
CN(C)COCC(F)(F)F + chlorine, ClCl → CN(C)COC(Cl)C(F)(F)F + hydrogen chloride, Cl                   chlorination of a saturated carbon               -29.8
CN(C)COCC(F)(F)F + methane, C → CC(F)(F)F + COCN(C)C                                               exchange of groups with methane                  0.7